Computed bonds broken and formed (isolated molecules, 298.15 K, bond dissociation enthalpies in kJ/mol, machine-learned potential, ±1.9 kJ/mol):

CBr + N → CN + Br: ΔH 26 kJ/mol
  broken: C-Br in CBr 294, N-H in N 449
  formed: C-N in CN 352, Br-H in Br 365

COc1ccccc1O + N → COc1ccccc1N + O: ΔH -13 kJ/mol
  broken: C-O in COc1ccccc1O 470, N-H in N 449
  formed: C-N in COc1ccccc1N 436, O-H in O 496

NC(N)C(=O)NCO + [H][H] → NCO + NC(N)C=O: ΔH 57 kJ/mol
  broken: N-C in NC(N)C(=O)NCO 421, H-H in [H][H] 435
  formed: N-H in NCO 424, C-H in NC(N)C=O 375